Calculated geometry and vibrations (isolated molecules, Å, at the energy minimum):

NNc1ccc(S(N)(=O)=O)cc1[N+](=O)[O-], C6H8N4O4S:

23
NNc1ccc(S(N)(=O)=O)cc1[N+](=O)[O-] C6H8N4O4S
H -0.6265 -1.6143 -3.9037
O 1.4221 0.8769 -3.4763
H 2.2335 -0.2056 1.3017
S 0.1775 0.2949 -3.0877
H 1.5076 0.6527 4.0987
C 1.3237 -0.0550 0.7447
N -2.3567 0.4587 1.3597
C 0.1482 0.2123 -1.3380
C 1.3380 0.0100 -0.6255
C -1.0411 0.3587 -0.6638
H 1.0164 -1.4206 -4.2009
C -1.0606 0.2917 0.7290
O -1.0773 0.8276 -3.5096
H -0.7294 0.1436 3.3203
H 1.3009 -0.9761 4.0931
C 0.1205 0.0793 1.4792
O -2.4206 0.4178 2.5942
N 1.3516 -0.1534 3.5078
H 2.2718 -0.0808 -1.1616
H -1.9634 0.5365 -1.1942
N 0.2588 -1.2845 -3.5471
N 0.1374 -0.0014 2.8300
O -3.3325 0.6309 0.6501

Vibrational wavenumbers, cm⁻¹: 20, 46, 56, 86, 125, 130, 173, 221, 233, 257, 282, 289, 369, 379, 400, 433, 440, 461, 503, 555, 578, 588, 629, 647, 674, 719, 734, 783, 829, 854, 882, 925, 945, 952, 1001, 1092, 1096, 1133, 1147, 1181, 1200, 1256, 1307, 1331, 1341, 1390, 1413, 1444, 1474, 1552, 1582, 1592, 1621, 1663, 1705, 3206, 3237, 3243, 3493, 3534, 3581, 3593, 3648
Zero-point energy: 103.3 kcal/mol
Entropy at 298.15 K (vibrations below 60 cm^-1 counted as 60): 501.5 J/(mol K)
Rotational constants (GHz): 0.968, 0.338, 0.264

NNc1ccc(S(N)(=O)=O)cn1, C5H8N4O2S:

20
NNc1ccc(S(N)(=O)=O)cn1 C5H8N4O2S
H -2.2370 0.8218 0.2809
C 1.1010 1.3119 -0.0158
N 2.0201 2.3122 -0.1956
S -1.8085 -2.0300 0.4595
C -0.2717 1.6401 0.0633
O -1.0244 -3.1915 0.7327
H 1.7425 3.2336 0.0914
N 3.3942 2.0742 -0.0180
O -2.8636 -1.6098 1.3252
N 1.5594 0.0648 0.0534
H 3.4995 1.3597 0.6957
H -2.0913 -2.9450 -1.5527
H 1.0462 -1.9261 0.2533
C -0.7010 -0.6946 0.2594
C 0.6596 -0.9187 0.1877
C -1.1779 0.6228 0.2030
N -2.4986 -2.1836 -1.0286
H -3.5009 -2.2702 -0.9373
H -0.5882 2.6723 0.0148
H 3.7407 1.6561 -0.8722

Vibrational wavenumbers, cm⁻¹: 29, 71, 140, 142, 162, 176, 226, 239, 294, 364, 376, 428, 445, 478, 501, 516, 559, 599, 642, 653, 732, 769, 832, 866, 892, 977, 990, 999, 1028, 1097, 1136, 1162, 1190, 1206, 1302, 1315, 1352, 1376, 1406, 1410, 1501, 1530, 1592, 1615, 1649, 1713, 3192, 3204, 3212, 3467, 3531, 3546, 3636, 3645
Zero-point energy: 94.5 kcal/mol
Entropy at 298.15 K (vibrations below 60 cm^-1 counted as 60): 444.6 J/(mol K)
Rotational constants (GHz): 2.430, 0.426, 0.392

NNc1ccc(Sc2ccccc2)cc1Cl, C12H11ClN2S:

27
NNc1ccc(Sc2ccccc2)cc1Cl C12H11ClN2S
C 2.6129 -3.4784 -1.1451
H -2.1264 0.1493 -1.3213
H -1.9119 2.5993 -1.2661
H -0.3632 -4.4985 0.1249
C 2.4188 -2.1055 -1.0642
H -0.5358 4.4025 1.5766
C -0.8970 2.6534 0.6249
Cl 0.3620 2.6028 3.0223
H 1.0908 -0.5135 -0.5068
C -1.6451 0.6282 -0.4804
C -1.1493 -0.1550 0.5571
C -0.4058 1.8456 1.6650
C 0.2249 -2.4459 -0.1305
N -0.7160 4.0218 0.6633
H -1.1613 4.8852 -1.0598
H 1.7429 -5.4077 -0.7715
S -1.3299 -1.9082 0.5250
C 1.2301 -1.5837 -0.5611
H -2.4743 4.5383 -0.1380
C 1.6043 -4.3370 -0.7165
C 0.4169 -3.8278 -0.2109
H -0.1470 -0.1163 2.4640
C -1.5250 2.0116 -0.4469
C -0.5303 0.4700 1.6413
H 3.5379 -3.8765 -1.5364
N -1.5169 4.8743 -0.1138
H 3.1938 -1.4283 -1.3952

Vibrational wavenumbers, cm⁻¹: 10, 30, 39, 102, 148, 163, 194, 198, 204, 252, 308, 338, 372, 406, 413, 423, 446, 455, 474, 543, 590, 605, 624, 673, 701, 706, 732, 748, 768, 831, 849, 862, 910, 913, 938, 965, 984, 1000, 1013, 1046, 1072, 1102, 1111, 1131, 1158, 1172, 1190, 1203, 1277, 1300, 1307, 1328, 1350, 1354, 1419, 1474, 1481, 1515, 1535, 1608, 1622, 1634, 1638, 1693, 3175, 3183, 3193, 3195, 3201, 3206, 3209, 3210, 3457, 3566, 3614
Zero-point energy: 129.9 kcal/mol
Entropy at 298.15 K (vibrations below 60 cm^-1 counted as 60): 503.9 J/(mol K)
Rotational constants (GHz): 0.852, 0.207, 0.200

NNc1ccc(Sc2ccncn2)c(SC(F)F)c1, C11H10F2N4S2:

29
NNc1ccc(Sc2ccncn2)c(SC(F)F)c1 C11H10F2N4S2
N -1.7327 1.1871 0.4318
C 1.5849 -1.3629 -0.3955
H -1.5406 -1.3001 0.0342
C 1.1369 0.8195 0.5546
F -0.8662 -3.1738 0.1671
C 1.9003 1.3901 -0.4671
H -3.4546 0.7037 -0.5812
C -2.0548 2.6875 2.2557
N 2.9607 -1.5540 -2.3881
C 2.4869 0.6088 -1.4441
H 1.5025 -2.9107 -2.5875
H 3.0714 1.0712 -2.2287
C 0.9858 -0.5709 0.5824
C -3.0543 1.2823 0.2417
S 0.4814 1.8786 1.7995
H 1.4736 -2.4345 -0.3370
N 2.5133 -2.8577 -2.6674
H 2.0174 2.4642 -0.4934
S 0.0345 -1.3545 1.8570
C -1.2517 -2.0280 0.7883
H -4.0948 3.2825 2.5465
C -3.4009 2.6972 1.9579
H 3.1773 -1.0602 -3.2370
C -1.2378 1.8994 1.4390
H -1.6494 3.2584 3.0781
H 2.9142 -3.4909 -1.9894
C 2.3293 -0.7826 -1.4239
N -3.9249 1.9962 0.9411
F -2.3078 -2.3458 1.5652

Vibrational wavenumbers, cm⁻¹: 26, 36, 49, 55, 67, 74, 98, 150, 157, 175, 201, 213, 244, 287, 331, 362, 371, 372, 395, 434, 445, 463, 496, 509, 509, 582, 595, 610, 675, 692, 714, 729, 748, 770, 817, 832, 837, 886, 902, 967, 970, 978, 998, 1016, 1043, 1071, 1093, 1120, 1151, 1154, 1162, 1182, 1196, 1224, 1276, 1298, 1316, 1319, 1324, 1346, 1376, 1413, 1416, 1486, 1503, 1514, 1580, 1609, 1612, 1639, 1695, 3131, 3178, 3179, 3184, 3202, 3208, 3219, 3455, 3566, 3607
Zero-point energy: 129.9 kcal/mol
Entropy at 298.15 K (vibrations below 60 cm^-1 counted as 60): 572.2 J/(mol K)
Rotational constants (GHz): 0.471, 0.234, 0.187